## Conformers (computed, gas phase, atoms numbered as in the SMILES, hydrogens last, machine-learned potential, ±0.4 kJ/mol)

### COC(=O)[C@@H]1CCC[C@H](F)[C@@H]1O

{"conformer": "1", "shape": "C1-O2-C3-O4 -1°; O2-C3-C5-C6 -70°; C9-C11-O12-H25 177°; C3 on C5 equatorial; F10 on C9 equatorial; O12 on C11 axial; hydrogen bond O12-H···O4 2.08 Å", "delta_e_kj_per_mol": 0.00}
{"conformer": "2", "shape": "C1-O2-C3-O4 -3°; O2-C3-C5-C6 -10°; C9-C11-O12-H25 -86°; C3 on C5 axial; F10 on C9 axial; O12 on C11 equatorial; hydrogen bond O12-H···O4 1.91 Å", "delta_e_kj_per_mol": 0.62}
{"conformer": "3", "shape": "C1-O2-C3-O4 -2°; O2-C3-C5-C6 3°; C9-C11-O12-H25 59°; C3 on C5 equatorial; F10 on C9 equatorial; O12 on C11 axial", "delta_e_kj_per_mol": 2.70}

### COC(=O)[C@@H]1CCC[C@H](F)[C@H]1O

{"conformer": "1", "shape": "C1-O2-C3-O4 1°; O2-C3-C5-C6 -108°; C9-C11-O12-H25 -61°; C3 on C5 equatorial; F10 on C9 equatorial; O12 on C11 equatorial", "delta_e_kj_per_mol": 0.00}
{"conformer": "2", "shape": "C1-O2-C3-O4 1°; O2-C3-C5-C6 -59°; C9-C11-O12-H25 -169°; C3 on C5 equatorial; F10 on C9 equatorial; O12 on C11 equatorial; hydrogen bond O12-H···O4 2.16 Å", "delta_e_kj_per_mol": 1.39}
{"conformer": "3", "shape": "C1-O2-C3-O4 -2°; O2-C3-C5-C6 77°; C9-C11-O12-H25 -58°; C3 on C5 equatorial; F10 on C9 equatorial; O12 on C11 equatorial", "delta_e_kj_per_mol": 2.93}
{"conformer": "4", "shape": "C1-O2-C3-O4 1°; O2-C3-C5-C6 118°; C9-C11-O12-H25 -168°; C3 on C5 equatorial; F10 on C9 equatorial; O12 on C11 equatorial", "delta_e_kj_per_mol": 9.18}

### C[C@@H](F)[C@@H](S)[C@@H](S)OC(=O)c1nn(C)c([N+](=O)[O-])c1F

{"conformer": "1", "shape": "C1-C2-C4-S5 67°; C2-C4-S5-H26 68°; C2-C4-C6-S7 178°; C4-C6-S7-H28 -155°; C4-C6-O8-C9 162°", "delta_e_kj_per_mol": 0.00}
{"conformer": "2", "shape": "C1-C2-C4-S5 67°; C2-C4-S5-H26 70°; C2-C4-C6-S7 172°; C4-C6-S7-H28 44°; C4-C6-O8-C9 154°", "delta_e_kj_per_mol": 1.05}
{"conformer": "3", "shape": "C1-C2-C4-S5 68°; C2-C4-S5-H26 -91°; C2-C4-C6-S7 176°; C4-C6-S7-H28 -156°; C4-C6-O8-C9 162°", "delta_e_kj_per_mol": 7.89}
{"conformer": "4", "shape": "C1-C2-C4-S5 -48°; C2-C4-S5-H26 77°; C2-C4-C6-S7 171°; C4-C6-S7-H28 -156°; C4-C6-O8-C9 162°", "delta_e_kj_per_mol": 13.29}
{"conformer": "5", "shape": "C1-C2-C4-S5 -64°; C2-C4-S5-H26 -39°; C2-C4-C6-S7 59°; C4-C6-S7-H28 -166°; C4-C6-O8-C9 160°", "delta_e_kj_per_mol": 13.65}

### C[C@@H](F)[C@@H](S)[C@H](S)OC(=O)c1nn(C)c([N+](=O)[O-])c1F

{"conformer": "1", "shape": "C1-C2-C4-S5 66°; C2-C4-S5-H26 48°; C2-C4-C6-S7 -64°; C4-C6-S7-H28 -65°; C4-C6-O8-C9 -82°", "delta_e_kj_per_mol": 0.00}
{"conformer": "2", "shape": "C1-C2-C4-S5 -34°; C2-C4-S5-H26 -170°; C2-C4-C6-S7 -72°; C4-C6-S7-H28 156°; C4-C6-O8-C9 -160°", "delta_e_kj_per_mol": 5.72}
{"conformer": "3", "shape": "C1-C2-C4-S5 -171°; C2-C4-S5-H26 -165°; C2-C4-C6-S7 -65°; C4-C6-S7-H28 -40°; C4-C6-O8-C9 -84°", "delta_e_kj_per_mol": 6.82}
{"conformer": "4", "shape": "C1-C2-C4-S5 52°; C2-C4-S5-H26 169°; C2-C4-C6-S7 177°; C4-C6-S7-H28 -60°; C4-C6-O8-C9 -99°", "delta_e_kj_per_mol": 6.96}
{"conformer": "5", "shape": "C1-C2-C4-S5 149°; C2-C4-S5-H26 178°; C2-C4-C6-S7 172°; C4-C6-S7-H28 159°; C4-C6-O8-C9 -161°", "delta_e_kj_per_mol": 7.23}

### C[C@@H](F)[C@H](S)[C@@H](S)OC(=O)c1nn(C)c([N+](=O)[O-])c1F

{"conformer": "1", "shape": "C1-C2-C4-S5 180°; C2-C4-S5-H26 35°; C2-C4-C6-S7 56°; C4-C6-S7-H28 47°; C4-C6-O8-C9 83°", "delta_e_kj_per_mol": 0.00}
{"conformer": "2", "shape": "C1-C2-C4-S5 178°; C2-C4-S5-H26 40°; C2-C4-C6-S7 63°; C4-C6-S7-H28 -159°; C4-C6-O8-C9 161°", "delta_e_kj_per_mol": 0.05}
{"conformer": "3", "shape": "C1-C2-C4-S5 -180°; C2-C4-S5-H26 50°; C2-C4-C6-S7 -83°; C4-C6-S7-H28 -159°; C4-C6-O8-C9 158°", "delta_e_kj_per_mol": 2.06}
{"conformer": "4", "shape": "C1-C2-C4-S5 180°; C2-C4-S5-H26 -69°; C2-C4-C6-S7 -77°; C4-C6-S7-H28 -156°; C4-C6-O8-C9 159°", "delta_e_kj_per_mol": 4.08}
{"conformer": "5", "shape": "C1-C2-C4-S5 -54°; C2-C4-S5-H26 67°; C2-C4-C6-S7 -173°; C4-C6-S7-H28 -172°; C4-C6-O8-C9 161°", "delta_e_kj_per_mol": 4.44}

### CNc1csc(F)n1

{"conformer": "1", "shape": "C1-N2-C3-C4 -16°", "delta_e_kj_per_mol": 0.00}
{"conformer": "2", "shape": "C1-N2-C3-C4 152°", "delta_e_kj_per_mol": 8.30}